## Isomers (computed, gas phase, 298.15 K, machine-learned potential, ±0.5 kcal/mol)

### C7H10O2S

isomer: relative enthalpy (kcal/mol)
C=CCC#CCS(C)(=O)=O: 38.9
COC(=O)CC#CCSC: 18.0
CSCC#CCOC(C)=O: 16.3
O=C(CS)C(=O)CC1CC1: 9.2
C=CCCC(=O)C(=O)CS: 3.1
C=C(C)CC(=O)C(=O)CS: 0.0

### C9H10O3S

O=C(C[C@@H]1CO1)SCc1ccco1: 37.6
COC(=O)c1cccc(OCS)c1: 0.0

### C15H18N4O3S

C[C@@H](Cc1cc(/C=N\O)c2c(O)nncc2n1)O[C@@H]1CCCS1: 3.8
C[C@@H](Cc1cc(/C=N\O)c2c(O)nncc2n1)O[C@H]1CCCS1: 3.2
C[C@@H](Cc1cc(/C=N/O)c2c(O)nncc2n1)O[C@H]1CCCS1: 1.3
C[C@@H](Cc1cc(/C=N/O)c2c(O)nncc2n1)O[C@@H]1CCCS1: 0.0